## Reaction thermochemistry, calculated (isolated molecules, 298.15 K, ±0.03 eV)

reaction,type,heat of reaction (eV),Gibbs energy of reaction (eV)
O=[N+]([O-])c1ncn[nH]1 + 3 [H][H] ⇌ Nc1ncn[nH]1 + 2 O,reduction of the nitro group with hydrogen,-5.227,-5.089
O=[N+]([O-])c1ncn[nH]1 + O[N+](=O)[O-] ⇌ O=[N+]([O-])c1n[nH]c([N+](=O)[O-])n1 + O,nitration of the aromatic ring with nitric acid,-0.789,-0.738
O=[N+]([O-])c1ncsn1 + ClCl ⇌ O=[N+]([O-])c1nsc(Cl)n1 + Cl,chlorination of the aromatic ring,-1.113,-1.091
O=[N+]([O-])c1ncsn1 + O[N+](=O)[O-] ⇌ O=[N+]([O-])c1nsc([N+](=O)[O-])n1 + O,nitration of the aromatic ring with nitric acid,-0.781,-0.730